## Calculated bonds broken and formed (gas phase, 298.15 K, bond dissociation enthalpies in kcal/mol, from a machine-learned potential, ±0.5 kcal/mol)

CC(=O)c1nn[nH]n1 + bromine (BrBr) -> O=C(CBr)c1nn[nH]n1 + hydrogen bromide (Br); broken C-H in CC(=O)c1nn[nH]n1 95.6, Br-Br in bromine (BrBr) 46.0; formed C-Br in O=C(CBr)c1nn[nH]n1 60.5, H-Br in hydrogen bromide (Br) 87.2; ΔH 141.6 - 147.7 = -6.1 kcal/mol